## Isomers, computed (gas phase, 298.15 K, ±1.5 kJ/mol)

### C12H20N6O3S2

| isomer | relative enthalpy (kJ/mol) |
| --- | --- |
| CS(=O)(=O)[C@@H]1CCN[C@H]1/C(NN)=C(\CC(=O)c1ccsn1)NN | 0.0 |
| CS(=O)(=O)[C@@H]1CCN[C@H]1/C(NN)=C(/CC(=O)c1ccsn1)NN | 0.2 |
| CS(=O)(=O)[C@@H]1CCN[C@@H]1/C(NN)=C(\CC(=O)c1ccsn1)NN | 7.1 |
| CS(=O)(=O)[C@@H]1CCN[C@@H]1/C(NN)=C(/CC(=O)c1ccsn1)NN | 9.3 |

### C4H10BNO3

| isomer | relative enthalpy (kJ/mol) |
| --- | --- |
| NC(=O)CCCB(O)O | 0.0 |
| CN(C)C(=O)CB(O)O | 39.5 |
| CC(=O)N(C)CB(O)O | 49.7 |
| NCCC(=O)CB(O)O | 59.2 |
| CO/C(C)=N/CB(O)O | 122.4 |
| OCC/C=N/CB(O)O | 141.3 |
| NCCO/C=C\B(O)O | 162.3 |
| COC/C=N/CB(O)O | 196.7 |